Calculated isomers (gas phase, 298.15 K)

C16H32BN3O2S (±1 kcal/mol)

isomer	ΔH relative to the lowest isomer listed (kcal/mol)
CS[C@H]1CCN[C@H](CN[C@@]23CCC[C@@H]2[C@@H](B(O)O)CCCN3)C1	0.0
C[C@]1(B(O)O)CCS[C@@](CC[C@]23CCCN[C@H]2CCC3)(NN)C1	12.5

C9H15NO (±0.2 kcal/mol)

isomer	ΔH relative to the lowest isomer listed (kcal/mol)
CC(=O)C/C=C(\CN)C1CC1	0.0
CC(=O)C/C=C(/CN)C1CC1	0.6

C12H23NO (±0.2 kcal/mol)

isomer	ΔH relative to the lowest isomer listed (kcal/mol)
CC(C)[C@H]1C[C@@H](C=O)CC[C@@H]1N(C)C	0.0
CC(C)[C@H]1C[C@H](C=O)CC[C@@H]1N(C)C	0.1
CC(C)[C@H]1C[C@H](C=O)CC[C@H]1N(C)C	4.4
CC(C)[C@H]1C[C@@H](C=O)CC[C@H]1N(C)C	4.8

C11H13FN8O3S (±0.3 kcal/mol)

isomer	ΔH relative to the lowest isomer listed (kcal/mol)
C[C@H]1N[C@](/C=C/n2ncnn2)(NS(=O)(=O)c2ncncc2F)CO1	0.0
C[C@H]1N[C@@](/C=C/n2ncnn2)(NS(=O)(=O)c2ncncc2F)CO1	1.4
C[C@H]1N[C@](/C=C\n2ncnn2)(NS(=O)(=O)c2ncncc2F)CO1	3.7
C[C@H]1N[C@@](/C=C\n2ncnn2)(NS(=O)(=O)c2ncncc2F)CO1	4.1

C11H18F3NOS2 (±0.3 kcal/mol)

isomer	ΔH relative to the lowest isomer listed (kcal/mol)
CO[C@]12CCN[C@H]1[C@H](C(F)(F)F)CC[C@@H](SC)S2	0.0
CO[C@]12CCN[C@H]1[C@@H](C(F)(F)F)CC[C@@H](SC)S2	0.1
CO[C@]12CCN[C@H]1[C@H](C(F)(F)F)CC[C@H](SC)S2	3.6
CO[C@]12CCN[C@H]1[C@@H](C(F)(F)F)CC[C@H](SC)S2	4.1

C11H12N4O3 (±0.3 kcal/mol)

isomer	ΔH relative to the lowest isomer listed (kcal/mol)
O/N=C/C(O)(O)n1cccc1Cc1ccnnc1	0.0
O/N=C\C(O)(O)n1cccc1Cc1ccnnc1	3.1

C4H5NO5 (±0.5 kcal/mol)

isomer	ΔH relative to the lowest isomer listed (kcal/mol)
NC(=O)C(C(=O)O)C(=O)O	0.0
O=C(O)N(C(=O)O)[C@H]1CO1	38.8
O=C(O)CC(=O)O/N=C\O	58.6
CC(=O)OC(=O)C[N+](=O)[O-]	98.3
C=CCC(=O)OO[N+](=O)[O-]	195.3

C7H10O2 (±0.4 kcal/mol)

isomer	ΔH relative to the lowest isomer listed (kcal/mol)
C=CC(C=C)OC(C)=O	0.0
C#CCCCOC(C)=O	9.8
C=CCCC(=C=O)CO	17.7
OC[C@H]1C=C([C@H]2CO2)C1	44.7
C=COC/C=C/[C@H]1CO1	45.2